**Reaction thermochemistry (computed, isolated molecules, 298.15 K, ±0.7 kcal/mol)**

reaction,type,ΔH (kcal/mol),ΔG (kcal/mol),log10 K
O=C(O)COC(=O)CCc1ccccc1 + CO (methanol) ⇌ COC(=O)COC(=O)CCc1ccccc1 + O (water),esterification with methanol,-5.5,-3.9,2.9
COP(=O)(CP(C)C)OC + O (water) ⇌ CO (methanol) + COP(=O)(O)CP(C)C,hydrolysis of the phosphate,2.7,1.5,-1.1
CN(C)C1CCCC1N(C)C + ClCl (chlorine) ⇌ CN(C)C1CCCC1N(C)CCl + Cl (hydrogen chloride),chlorination of a saturated carbon,-33.6,-33.9,24.9
N#Cc1ccc(CC=CC(F)(F)F)cc1 + O[N+](=O)[O-] (nitric acid) ⇌ N#Cc1ccc(CC=CC(F)(F)F)cc1[N+](=O)[O-] + O (water),nitration of the aromatic ring with nitric acid,-22.9,-21.1,15.5
Fc1cn[nH]c1Br + ClCl (chlorine) ⇌ Fc1c(Cl)n[nH]c1Br + Cl (hydrogen chloride),chlorination of the aromatic ring,-25.8,-25.4,18.6
C1CSC2CCCSC2C1 + ClCl (chlorine) ⇌ ClC1CCSC2CCCSC12 + Cl (hydrogen chloride),chlorination of a saturated carbon,-29.4,-28.6,21.0
C=CCC(N)CC(N)=O + Br (hydrogen bromide) ⇌ NC(=O)CC(N)CCCBr,addition of hydrogen bromide to the C=C bond,-16.7,-5.7,4.2